Reaction enthalpies from bond strengths (calculated, gas phase, 298.15 K, bond dissociation enthalpies in kcal/mol, ±0.5 kcal/mol):

Nc1nc(CO)c[nH]1 + Cl -> NCl + OCc1c[nH]cn1; broken N-C in Nc1nc(CO)c[nH]1 110.4, Cl-H in Cl 103.0; formed N-Cl in NCl 61.3, C-H in OCc1c[nH]cn1 117.0; ΔH 213.4 - 178.3 = 35.1 kcal/mol